## Heats of reaction, computed (gas phase, 298.15 K, ±1.8 to 6 kJ/mol)

reaction	reaction enthalpy (kJ/mol)
C#CCC=CCc1ccccc1 + ClCl → C#CC(Cl)C=CCc1ccccc1 + Cl	-108.8
C#CCC=CCc1ccccc1 + [H][H] → C#CCCCCc1ccccc1	-120.9
C#CCC=CCc1ccccc1 + BrBr → C#CCC(Br)C(Br)Cc1ccccc1	-127.9
C#CCC=CCc1ccccc1 + C → C#CCC=CC + Cc1ccccc1	11.1
CC(=O)Nc1cc2ccc(Br)cc2o1 + O → CC(=O)O + Nc1cc2ccc(Br)cc2o1	5.4
CC(=O)Nc1cc2ccc(Br)cc2o1 + ClCl → CC(=O)Nc1oc2cc(Br)ccc2c1Cl + Cl	-96.5
CC(=O)Nc1cc2ccc(Br)cc2o1 + ClCl → CC(=O)Nc1cc2cc(Cl)c(Br)cc2o1 + Cl	-111.5
CC(=O)Nc1cc2ccc(Br)cc2o1 + ClCl → O=C(CCl)Nc1cc2ccc(Br)cc2o1 + Cl	-109.9
O=[N+]([O-])CNc1cccc(Cl)c1 + ClCl → O=[N+]([O-])CNc1cccc(Cl)c1Cl + Cl	-116.2
O=[N+]([O-])CNc1cccc(Cl)c1 + O[N+](=O)[O-] → O=[N+]([O-])CNc1ccc([N+](=O)[O-])c(Cl)c1 + O	-97.5
O=[N+]([O-])CNc1cccc(Cl)c1 + O[N+](=O)[O-] → O=[N+]([O-])CNc1cc(Cl)cc([N+](=O)[O-])c1 + O	-118.9
O=[N+]([O-])CNc1cccc(Cl)c1 + ClCl → O=[N+]([O-])C(Cl)Nc1cccc(Cl)c1 + Cl	-103.5
CNc1ccc(OCF)c(CN(C)C(=O)N(C=O)C2CCC2)c1O + ClCl → CNc1c(Cl)cc(OCF)c(CN(C)C(=O)N(C=O)C2CCC2)c1O + Cl	-104.0
CNc1ccc(OCF)c(CN(C)C(=O)N(C=O)C2CCC2)c1O + ClCl → CNc1ccc(OCF)c(CN(C)C(=O)N(C=O)C2CCC2Cl)c1O + Cl	-133.6
CNc1ccc(OCF)c(CN(C)C(=O)N(C=O)C2CCC2)c1O + [H][H] → CCCCN(C=O)C(=O)N(C)Cc1c(OCF)ccc(NC)c1O	-133.2
CNc1ccc(OCF)c(CN(C)C(=O)N(C=O)C2CCC2)c1O + O[N+](=O)[O-] → CNc1cc([N+](=O)[O-])c(OCF)c(CN(C)C(=O)N(C=O)C2CCC2)c1O + O	-114.7
CC(=O)CC(=O)c1cccc(OC(C)=O)c1 + O → CC(=O)Oc1cccc(C(=O)CC(C)(O)O)c1	-30.1
CC(=O)CC(=O)c1cccc(OC(C)=O)c1 + CO → COC(O)(CC(C)=O)c1cccc(OC(C)=O)c1	-45.8
CC(=O)CC(=O)c1cccc(OC(C)=O)c1 + O → CC(=O)CC(O)(O)c1cccc(OC(C)=O)c1	-27.9
CC(=O)CC(=O)c1cccc(OC(C)=O)c1 + C → CC + CC(=O)Oc1cccc(C(=O)CC=O)c1	46.1
CC(=O)NCOC(=O)NC[N+](=O)[O-] + 3 [H][H] → CC(=O)NCOC(=O)NCN + 2 O	-445.2
CC(=O)NCOC(=O)NC[N+](=O)[O-] + C → CC + O=CNCOC(=O)NC[N+](=O)[O-]	53.7
CC(=O)NCOC(=O)NC[N+](=O)[O-] + ClCl → CC(=O)NC(Cl)OC(=O)NC[N+](=O)[O-] + Cl	-104.4
CC(=O)NCOC(=O)NC[N+](=O)[O-] + O → CC(=O)NCO + O=C(O)NC[N+](=O)[O-]	13.7
CSc1cccnc1C(C)C + O[N+](=O)[O-] → CSc1cc([N+](=O)[O-])cnc1C(C)C + O	-126.7
CSc1cccnc1C(C)C + ClCl → CC(C)c1ncccc1SCCl + Cl	-113.4
CSc1cccnc1C(C)C + OO → CC(C)c1ncccc1S(C)=O + O	-215.6
CSc1cccnc1C(C)C + ClCl → CSc1cccnc1C(C)CCl + Cl	-126.5
BrCC=Cc1cccc(C2CC2)c1 + O[N+](=O)[O-] → O=[N+]([O-])c1ccc(C=CCBr)cc1C1CC1 + O	-115.5
BrCC=Cc1cccc(C2CC2)c1 + O → OC(CCBr)c1cccc(C2CC2)c1	-33.0
BrCC=Cc1cccc(C2CC2)c1 + [H][H] → CCCc1cccc(C=CCBr)c1	-149.4
BrCC=Cc1cccc(C2CC2)c1 + O → OC(CBr)Cc1cccc(C2CC2)c1	-39.1
ON1CCOC(C(F)(F)F)C1 + C → CC1CN(O)CCO1 + FC(F)F	12.7
ON1CCOC(C(F)(F)F)C1 + ClCl → ON1CC(C(F)(F)F)OCC1Cl + Cl	-134.8
ON1CCOC(C(F)(F)F)C1 + ClCl → ON1CCOC(C(F)(F)F)C1Cl + Cl	-123.2
CCC(C)CCN + C → CC + CCCCCN	13.2
CCC(C)CCN + C → CC + CC(C)CCN	8.0
CCC(C)CCN + ClCl → CCC(CCl)CCN + Cl	-120.5
CCC(C)CCN + ClCl → CCC(C)CC(N)Cl + Cl	-155.4
OCC1OC1O + ClCl → OC(Cl)C1OC1O + Cl	-132.5
OCC1OC1O → C=C1OC1O + O	72.2
OCC1OC1O → O=C1OC1CO + [H][H]	78.4
OCC1OC1O → OCC1=CO1 + O	275.4
CC(C)c1cnc(S(C)(=O)=O)cn1 + ClCl → CC(C)c1cnc(S(=O)(=O)CCl)cn1 + Cl	-96.8
CC(C)c1cnc(S(C)(=O)=O)cn1 + O[N+](=O)[O-] → CC(C)c1ncc(S(C)(=O)=O)nc1[N+](=O)[O-] + O	-98.4
CC(C)c1cnc(S(C)(=O)=O)cn1 + ClCl → CC(CCl)c1cnc(S(C)(=O)=O)cn1 + Cl	-120.6
CC(C)c1cnc(S(C)(=O)=O)cn1 + ClCl → CC(C)c1ncc(S(C)(=O)=O)nc1Cl + Cl	-121.3